Bond strengths (calculated, gas phase, 298.15 K, ±0.5 kcal/mol)

CC(C)c1cncc(F)c1:

bond,radicals formed,bond dissociation enthalpy (kcal/mol)
C-F,CC(C)c1c[c]cnc1 + fluorine atom ([F]),125.4
C-H,CC(C)c1[c]c(F)cnc1 + hydrogen atom ([H]),114.1
C-H,CC(C)c1cn[c]c(F)c1 + hydrogen atom ([H]),108.2
C-H,CC(C)c1[c]ncc(F)c1 + hydrogen atom ([H]),107.6
C-H,[CH2]C(C)c1cncc(F)c1 + hydrogen atom ([H]),101.8
C-C,isopropyl radical (C[CH]C) + Fc1c[c]cnc1,101.8
C-H,C[C](C)c1cncc(F)c1 + hydrogen atom ([H]),86.9
C-C,methyl radical ([CH3]) + C[CH]c1cncc(F)c1,76.7

CC(C)c1cncc(S(C)(=O)=O)c1:

bond,radicals formed,bond dissociation enthalpy (kcal/mol)
C-H,CC(C)c1[c]c(S(C)(=O)=O)cnc1 + hydrogen atom ([H]),113.1
C-H,CC(C)c1cn[c]c(S(C)(=O)=O)c1 + hydrogen atom ([H]),108.4
C-H,CC(C)c1[c]ncc(S(C)(=O)=O)c1 + hydrogen atom ([H]),107.0
C-H,[CH2]S(=O)(=O)c1cncc(C(C)C)c1 + hydrogen atom ([H]),104.4
C-C,isopropyl radical (C[CH]C) + CS(=O)(=O)c1c[c]cnc1,102.8
C-H,[CH2]C(C)c1cncc(S(C)(=O)=O)c1 + hydrogen atom ([H]),101.9
C-H,C[C](C)c1cncc(S(C)(=O)=O)c1 + hydrogen atom ([H]),86.9
C-S,CC(C)c1c[c]cnc1 + C[S](=O)=O,82.2
C-C,methyl radical ([CH3]) + C[CH]c1cncc(S(C)(=O)=O)c1,76.9
C-S,CC(C)c1cncc([S](=O)=O)c1 + methyl radical ([CH3]),72.0

CC(C)c1cncc(S)c1:

bond,radicals formed,bond dissociation enthalpy (kcal/mol)
C-H,CC(C)c1[c]c(S)cnc1 + hydrogen atom ([H]),111.9
C-H,CC(C)c1[c]ncc(S)c1 + hydrogen atom ([H]),107.1
C-H,CC(C)c1cn[c]c(S)c1 + hydrogen atom ([H]),107.1
C-C,isopropyl radical (C[CH]C) + Sc1c[c]cnc1,101.8
C-H,[CH2]C(C)c1cncc(S)c1 + hydrogen atom ([H]),101.7
C-S,CC(C)c1c[c]cnc1 + sulfanyl radical ([SH]),87.8
C-H,C[C](C)c1cncc(S)c1 + hydrogen atom ([H]),87.0
S-H,CC(C)c1cncc([S])c1 + hydrogen atom ([H]),80.6
C-C,methyl radical ([CH3]) + C[CH]c1cncc(S)c1,76.7

CC(C)c1cncc([N+](=O)[O-])c1:

bond,radicals formed,bond dissociation enthalpy (kcal/mol)
C-H,CC(C)c1[c]c([N+](=O)[O-])cnc1 + hydrogen atom ([H]),114.5
C-H,CC(C)c1cn[c]c([N+](=O)[O-])c1 + hydrogen atom ([H]),109.3
C-H,CC(C)c1[c]ncc([N+](=O)[O-])c1 + hydrogen atom ([H]),107.4
C-C,isopropyl radical (C[CH]C) + O=[N+]([O-])c1c[c]cnc1,103.0
C-H,[CH2]C(C)c1cncc([N+](=O)[O-])c1 + hydrogen atom ([H]),101.9
C-H,C[C](C)c1cncc([N+](=O)[O-])c1 + hydrogen atom ([H]),86.8
C-C,methyl radical ([CH3]) + C[CH]c1cncc([N+](=O)[O-])c1,77.5
C-N,CC(C)c1c[c]cnc1 + O=[N+][O-],72.2

CCc1cncc(-c2ccccc2)c1:

bond,radicals formed,bond dissociation enthalpy (kcal/mol)
C-C,CCc1c[c]cnc1 + phenyl radical ([c]1ccccc1),118.2
C-H,CCc1cncc(-c2cc[c]cc2)c1 + hydrogen atom ([H]),113.0
C-H,CCc1cncc(-c2c[c]ccc2)c1 + hydrogen atom ([H]),112.6
C-H,CCc1cncc(-c2[c]cccc2)c1 + hydrogen atom ([H]),112.6
C-H,CCc1[c]c(-c2ccccc2)cnc1 + hydrogen atom ([H]),111.8
C-H,CCc1[c]ncc(-c2ccccc2)c1 + hydrogen atom ([H]),107.1
C-H,CCc1cn[c]c(-c2ccccc2)c1 + hydrogen atom ([H]),106.8
C-C,ethyl radical ([CH2]C) + [c]1cncc(-c2ccccc2)c1,102.9
C-H,[CH2]Cc1cncc(-c2ccccc2)c1 + hydrogen atom ([H]),101.7
C-H,C[CH]c1cncc(-c2ccccc2)c1 + hydrogen atom ([H]),88.0
C-C,methyl radical ([CH3]) + [CH2]c1cncc(-c2ccccc2)c1,77.9

CCc1cncc(Br)c1:

bond,radicals formed,bond dissociation enthalpy (kcal/mol)
C-H,CCc1[c]c(Br)cnc1 + hydrogen atom ([H]),113.1
C-H,CCc1cn[c]c(Br)c1 + hydrogen atom ([H]),108.6
C-H,CCc1[c]ncc(Br)c1 + hydrogen atom ([H]),107.6
C-C,ethyl radical ([CH2]C) + Brc1c[c]cnc1,103.1
C-H,[CH2]Cc1cncc(Br)c1 + hydrogen atom ([H]),102.0
C-H,C[CH]c1cncc(Br)c1 + hydrogen atom ([H]),87.4
C-Br,CCc1c[c]cnc1 + bromine atom ([Br]),81.8
C-C,methyl radical ([CH3]) + [CH2]c1cncc(Br)c1,78.0